Conformers, calculated (gas phase, atoms numbered as in the SMILES, hydrogens last, machine-learned potential, ±0.1 kcal/mol)

**CCO[C@@H](C(N)=O)[C@@H](c1ccc2c(C)cnnc2n1)[C@H](Cl)NC**

conformer,shape,relative energy (kcal/mol)
1,C1-C2-O3-C4 -180°; C2-O3-C4-C5 80°; O3-C4-C5-N6 19°; C4-C5-N6-H30 11°; O3-C4-C8-C9 -60°,0.00
2,C1-C2-O3-C4 175°; C2-O3-C4-C5 111°; O3-C4-C5-N6 -7°; C4-C5-N6-H30 9°; O3-C4-C8-C9 -50°; hydrogen bond N22-H···N19 2.20 Å,0.23
3,C1-C2-O3-C4 174°; C2-O3-C4-C5 -66°; O3-C4-C5-N6 -41°; C4-C5-N6-H30 176°; O3-C4-C8-C9 38°,3.80
4,C1-C2-O3-C4 -178°; C2-O3-C4-C5 82°; O3-C4-C5-N6 22°; C4-C5-N6-H30 -2°; O3-C4-C8-C9 47°,3.93
5,C1-C2-O3-C4 -179°; C2-O3-C4-C5 78°; O3-C4-C5-N6 27°; C4-C5-N6-H30 174°; O3-C4-C8-C9 67°,4.39

**CCO[C@@H](C(N)=O)[C@H](c1ccc2c(C)cnnc2n1)[C@H](Cl)NC**

conformer,shape,relative energy (kcal/mol)
1,C1-C2-O3-C4 178°; C2-O3-C4-C5 104°; O3-C4-C5-N6 0°; C4-C5-N6-H30 7°; O3-C4-C8-C9 170°; hydrogen bond N22-H···N19 2.10 Å,0.00
2,C1-C2-O3-C4 -178°; C2-O3-C4-C5 67°; O3-C4-C5-N6 -159°; C4-C5-N6-H30 -23°; O3-C4-C8-C9 -89°; hydrogen bond N6-H···N22 2.11 Å; hydrogen bond N22-H···N19 2.09 Å,2.00
3,C1-C2-O3-C4 70°; C2-O3-C4-C5 63°; O3-C4-C5-N6 -136°; C4-C5-N6-H30 -16°; O3-C4-C8-C9 -175°; hydrogen bond N22-H···N19 2.28 Å,2.24
4,C1-C2-O3-C4 -180°; C2-O3-C4-C5 143°; O3-C4-C5-N6 -16°; C4-C5-N6-H30 -179°; O3-C4-C8-C9 99°; hydrogen bond N22-H···O3 2.13 Å,4.38
5,C1-C2-O3-C4 -80°; C2-O3-C4-C5 84°; O3-C4-C5-N6 -127°; C4-C5-N6-H30 -171°; O3-C4-C8-C9 174°; hydrogen bond N22-H···O3 2.04 Å,4.53